**Computed deprotonation enthalpies (isolated molecules, 298.15 K, ±2 kJ/mol)**

CCC1CCCCC1N:

ion formed: atom; deprotonation enthalpy (kJ/mol)
CCC1CCCCC1[NH-]: N; 1638

CCC1CCCCC1S:

CCC1CCCCC1[S-]: S; 1466

COC1CCCCC1O:

COC1CCCCC1[O-]: O; 1561

CSC1CCCCC1N:

CSC1CCCCC1[NH-]: N; 1627

CSC1CCCCC1O:

CSC1CCCCC1[O-]: O; 1543